Bond dissociation enthalpy by substituent (calculated, isolated molecules, 298.15 K, machine-learned potential, ±1.8 kJ/mol):

| substituent | molecule | product | bond dissociation enthalpy (kJ/mol) |
| --- | --- | --- | --- |
| silyl | O=C(N[SiH3])NCO | O=[C]N[SiH3] + [NH]CO | 409.2 |
| hydroxymethyl | O=C(NCO)NCO | O=[C]NCO + [NH]CO | 412.3 |
| methyl | CNC(=O)NCO | CN[C]=O + [NH]CO | 402.4 |
| ethyl | CCNC(=O)NCO | CCN[C]=O + [NH]CO | 402.9 |
| trimethylsilyl | C[Si](C)(C)NC(=O)NCO | C[Si](C)(C)N[C]=O + [NH]CO | 405.1 |
| fluoromethyl | O=C(NCO)NCF | O=[C]NCF + [NH]CO | 409.3 |
| H | NC(=O)NCO | N[C]=O + [NH]CO | 403.7 |
| aminomethyl | NCNC(=O)NCO | NCN[C]=O + [NH]CO | 402.9 |